**Tautomeric equilibria, computed (isolated molecules, 298.15 K, machine-learned potential, ±0.4 kcal/mol)**

| tautomer A | tautomer B | ΔH (A to B) (kcal/mol) | ΔG (A to B) (kcal/mol) |
| --- | --- | --- | --- |
| COc1cc(N)[nH]n1 | COc1cc(N)n[nH]1 | 0.3 | 0.5 |
| COc1cc(N)[nH]n1 | COC1=NN=C(N)C1 | 7.8 | 8.3 |
| COc1cc(N)[nH]n1 | COC1=NNC(=N)C1 | 9.0 | 9.6 |
| COc1cc(N)[nH]n1 | COc1cc(=N)[nH][nH]1 | 17.6 | 18.4 |
| COc1cc(O)n[nH]1 | COC1=NNC(=O)C1 | -5.0 | -5.3 |
| COc1cc(O)n[nH]1 | COc1cc(O)[nH]n1 | 1.2 | 1.1 |
| COc1cc(O)n[nH]1 | COC1=NN=C(O)C1 | 7.8 | 8.2 |
| COc1cc(O)n[nH]1 | COc1cc(=O)[nH][nH]1 | 2.4 | 3.0 |
| COc1cc(OC(C)=O)[nH]n1 | C=C(O)Oc1cc(OC)[nH]n1 | 24.4 | 24.9 |
| COc1cc(OC(C)=O)[nH]n1 | COc1cc(OC(C)=O)n[nH]1 | 1.7 | 1.4 |
| COc1cc(OC(C)=O)[nH]n1 | C=C(O)Oc1cc(OC)n[nH]1 | 27.3 | 27.5 |
| COc1cc(S(C)(=O)=O)n[nH]1 | COc1cc(S(C)(=O)=O)[nH]n1 | -2.2 | -2.3 |
| CS(=O)(=O)c1cc(-c2ccccc2)[nH]n1 | CS(=O)(=O)c1cc(-c2ccccc2)n[nH]1 | -0.6 | -0.5 |
| CS(=O)(=O)c1cc(Br)[nH]n1 | CS(=O)(=O)c1cc(Br)n[nH]1 | -1.6 | -1.5 |